**Bond dissociation enthalpies (computed, isolated molecules, 298.15 K, from a machine-learned potential, ±1.8 kJ/mol)**

CCC=CN

bond: radicals formed | bond dissociation enthalpy (kJ/mol)
C-C: methyl radical, [CH3] + [CH2]C=CN | 299
C-C: ethyl radical, [CH2]C + [CH]=CN | 421
C-N: [CH]=CCC + amino radical, [NH2] | 425
C-H: [CH2]CC=CN + hydrogen atom, [H] | 425
C-H: C[CH]C=CN + hydrogen atom, [H] | 347
C-H: CC[C]=CN + hydrogen atom, [H] | 460
C-H: CCC=[C]N + hydrogen atom, [H] | 445
N-H: CCC=C[NH] + hydrogen atom, [H] | 360

CCC=CN(C)C

C-C: methyl radical, [CH3] + [CH2]C=CN(C)C | 305
C-C: ethyl radical, [CH2]C + [CH]=CN(C)C | 420
C-N: [CH]=CCC + C[N]C | 398
C-N: CCC=C[N]C + methyl radical, [CH3] | 279
C-H: [CH2]CC=CN(C)C + hydrogen atom, [H] | 424
C-H: C[CH]C=CN(C)C + hydrogen atom, [H] | 348
C-H: CC[C]=CN(C)C + hydrogen atom, [H] | 458
C-H: CCC=[C]N(C)C + hydrogen atom, [H] | 445
C-H: [CH2]N(C)C=CCC + hydrogen atom, [H] | 380

CCC=COC

C-C: methyl radical, [CH3] + [CH2]C=COC | 311
C-C: ethyl radical, [CH2]C + [CH]=COC | 421
C-O: [CH]=CCC + methoxy radical, C[O] | 420
C-O: CCC=C[O] + methyl radical, [CH3] | 252
C-H: [CH2]CC=COC + hydrogen atom, [H] | 425
C-H: C[CH]C=COC + hydrogen atom, [H] | 357
C-H: CC[C]=COC + hydrogen atom, [H] | 459
C-H: CCC=[C]OC + hydrogen atom, [H] | 459
C-H: [CH2]OC=CCC + hydrogen atom, [H] | 410